Proton affinities, computed (isolated molecules, 298.15 K, ±2 kJ/mol):

CCCCN[N+](=O)[O-]

ion formed              atom  proton affinity (kJ/mol)
CCCC[NH2+][N+](=O)[O-]  N     795.6

c1noc2c1OCNC2

ion formed          atom  proton affinity (kJ/mol)
c1[nH+]oc2c1OCNC2   N     873.8
c1noc2c1OC[NH2+]C2  N     853.1

c1cc2c(o1)OCCC2

ion formed           atom  proton affinity (kJ/mol)
c1cc2c(o1)[OH+]CCC2  O     764.5

N#Cc1cncc(S)c1

ion formed           atom  proton affinity (kJ/mol)
N#Cc1c[nH+]cc(S)c1   N     873.8
[NH+]#Cc1cncc(S)c1   N     788.9
N#Cc1cncc([SH2+])c1  S     722.2

COC(=O)CC(O)CO

ion formed          atom  proton affinity (kJ/mol)
COC(=[OH+])CC(O)CO  O     831.9

CS(=O)C1CN1

ion formed        atom  proton affinity (kJ/mol)
CS(=O)C1C[NH2+]1  N     900.4
CS(=[OH+])C1CN1   O     885.9